**Isomers (computed, gas phase, 298.15 K, machine-learned potential, ±0.014 eV)**

C12H13F3N2O5S:

isomer: enthalpy above the lowest of these (eV)
O=C(O)[C@]1([N+](=O)[O-])CCCC[C@@H]2NCS[C@]21C#COC(F)(F)F: 0.080
O=C(O)[C@]1([N+](=O)[O-])CCCC[C@H]2NCS[C@@]21C#COC(F)(F)F: 0.000
O=C(O)[C@]1([N+](=O)[O-])CCCC[C@@H]2NCS[C@@]21C#COC(F)(F)F: 0.113
O=C(O)[C@]1([N+](=O)[O-])CCCC[C@H]2NCS[C@]21C#COC(F)(F)F: 0.101

C14H20N2O2S:

O=S(=O)(c1ccncn1)[C@H]1CC[C@H]2CCCCC[C@@H]21: 0.000
O=S(=O)(c1ccncn1)[C@H]1CC[C@@H]2CCCCC[C@@H]21: 0.001
O=S(=O)(c1ccncn1)[C@H]1CC[C@@H]2CCCCC[C@H]21: 0.151
O=S(=O)(c1ccncn1)[C@H]1CC[C@H]2CCCCC[C@H]21: 0.175

C19H26F3N:

CC[C@H]1CC[C@@H]2CC[C@]2(Cc2cccc([C@@H](C)C(F)(F)F)c2)N1: 0.057
CC[C@H]1CC[C@@H]2CC[C@]2(Cc2cccc([C@H](C)C(F)(F)F)c2)N1: 0.014
CC[C@H]1CC[C@H]2CC[C@@]2(Cc2cccc([C@@H](C)C(F)(F)F)c2)N1: 0.000
CC[C@H]1CC[C@@H]2CC[C@@]2(Cc2cccc([C@H](C)C(F)(F)F)c2)N1: 0.488

C7H13N3O2:

CC(=O)[C@@H]1C[C@](NN)(C(N)=O)C1: 1.882
CC(=O)NN1C[C@H](CN)CC1=O: 1.023
CN(C)[C@H]1CC(=O)N(C(N)=O)C1: 0.000
CN(C)N1C[C@H](C(N)=O)CC1=O: 1.212
CC(C)(C)CCOc1nnon1: 3.750
NC(=O)[C@]12NCC[C@H]1COCN2: 0.901
O=[N+]([O-])[C@]12CNCC[C@H]1CNC2: 3.934
CC(=O)N[C@H]1CC(=O)N(CN)C1: 0.077